Distorted molecules, computed positions (Å), relaxed positions (Å), forces (eV/Å, ±0.009) and work on the way back, half of force times distance (eV). Atoms in the order of the SMILES, hydrogens last

**C=C(C)[C@H]1N[C@H]1[SiH3]**

18
positions, relaxed positions, forces, work
C 1.696 0.870 0.128 1.699 0.876 0.140 -1.007 3.287 1.553 0.018
C 0.984 -0.227 0.141 1.042 -0.285 0.149 0.239 -4.151 -0.560 0.125
C 1.435 -1.493 -0.771 1.386 -1.412 -0.779 -2.073 3.193 0.300 0.179
C -0.162 -0.569 1.071 -0.095 -0.570 1.064 3.174 1.239 -1.131 0.110
N -0.735 0.533 1.802 -0.746 0.455 1.863 -2.630 -6.175 3.092 0.350
C -1.492 -0.181 0.744 -1.477 -0.126 0.701 -1.988 1.434 -1.628 0.060
Si -1.790 0.921 -0.760 -1.797 0.891 -0.832 -0.335 -1.717 -1.129 0.068
H 1.381 1.786 0.801 1.467 1.675 0.831 0.843 -1.895 -1.414 0.120
H 2.462 1.039 -0.595 2.500 1.054 -0.564 0.505 0.048 -0.151 0.008
H 1.698 -2.363 -0.236 1.662 -2.303 -0.212 0.364 -0.732 0.778 -0.019
H 0.536 -1.680 -1.361 0.528 -1.678 -1.398 0.133 -0.396 -0.136 0.002
H 2.197 -1.151 -1.441 2.217 -1.148 -1.430 0.568 -0.082 -0.242 0.004
H 0.006 -1.523 1.518 -0.022 -1.523 1.576 -0.081 -0.287 0.913 0.028
H -0.462 1.388 1.591 -0.388 1.367 1.597 1.697 4.471 -1.747 0.011
H -2.329 -0.862 0.975 -2.280 -0.782 1.018 0.472 0.606 0.526 0.047
H -1.316 0.210 -2.029 -1.297 0.212 -2.045 -0.170 0.429 0.630 -0.006
H -3.244 1.084 -0.932 -3.253 1.090 -0.973 -0.087 0.116 0.093 -0.001
H -1.168 2.215 -0.698 -1.145 2.210 -0.708 0.376 0.614 0.254 0.002

Sum of the work: 1.102 eV. Energy above the relaxed shape: 1.108 eV

**C#CC[C@H](C)OS(=O)(=O)O**

18
positions, relaxed positions, forces, work
C -1.691 0.981 -2.061 -1.721 0.942 -2.094 -6.191 -1.323 -11.382 0.306
C -1.146 1.073 -1.088 -1.164 1.094 -1.035 4.692 1.124 10.496 0.248
C -0.589 1.248 0.238 -0.513 1.261 0.263 4.346 0.131 0.222 0.169
C -0.041 -0.067 0.955 -0.018 -0.042 0.885 0.354 0.566 -2.695 0.105
C 0.540 0.174 2.307 0.458 0.165 2.303 -6.526 1.835 0.522 0.258
O 1.147 -0.482 0.229 1.138 -0.519 0.147 0.382 -2.102 -1.865 0.114
S 1.036 -1.673 -0.980 0.991 -1.618 -0.974 -5.060 2.828 3.325 0.202
O 2.224 -2.346 -0.991 2.212 -2.316 -1.008 2.861 -1.601 -0.066 -0.041
O -0.256 -2.291 -0.818 -0.256 -2.276 -0.805 1.261 0.016 0.012 0.000
O 0.968 -0.772 -2.184 0.954 -0.760 -2.283 -1.043 1.903 -2.618 0.148
H -2.255 0.858 -2.999 -2.233 0.818 -3.018 0.785 0.213 1.177 -0.007
H -1.149 1.737 0.979 -1.232 1.712 0.950 -1.605 0.686 0.396 0.052
H 0.354 1.994 0.129 0.327 1.950 0.174 -1.826 -1.791 0.220 0.069
H -0.773 -0.898 0.825 -0.789 -0.808 0.832 0.345 0.742 0.731 0.033
H 1.274 0.881 2.360 1.255 0.906 2.331 1.864 1.696 -0.110 0.005
H 0.787 -0.735 2.639 0.836 -0.769 2.710 1.378 -3.180 1.661 0.147
H -0.415 0.524 2.943 -0.366 0.511 2.925 2.235 -0.563 -0.875 0.066
H 0.079 -0.274 -2.331 0.124 -0.251 -2.300 1.749 -1.181 0.847 0.039

Sum of the work: 1.915 eV. Energy above the relaxed shape: 1.932 eV